Conformers of OB(O)[P@@H]CF (computed, gas phase, atoms numbered as in the SMILES, hydrogens last, from a machine-learned potential, ±0.4 kJ/mol)

conformer: shape | relative energy (kJ/mol)
- 1: H7-O1-B2-O3 170°; O1-B2-O3-H8 -4°; O1-B2-P4-C5 -2°; B2-P4-C5-F6 38° | 0.00
- 2: H7-O1-B2-O3 172°; O1-B2-O3-H8 174°; O1-B2-P4-C5 -8°; B2-P4-C5-F6 41° | 7.13
- 3: H7-O1-B2-O3 0°; O1-B2-O3-H8 2°; O1-B2-P4-C5 -138°; B2-P4-C5-F6 50° | 16.28
- 4: H7-O1-B2-O3 -1°; O1-B2-O3-H8 -2°; O1-B2-P4-C5 -157°; B2-P4-C5-F6 -106° | 27.02